Computed forces (±0.009 eV/Å), one bond to hydrogen stretched or pressed. Atoms in the order of the SMILES, hydrogens last

| molecule | bond | relaxed length (Å) | length (Å) | force on H, away from its neighbour (eV/Å) | energy above the relaxed shape (eV) |
| --- | --- | --- | --- | --- | --- |
| CS/N=C\C=C\OC(C)=O | C9–H17 | 1.089 | 1.002 | 3.720 | 0.147 |